Calculated proton affinities (isolated molecules, 298.15 K, machine-learned potential, ±1.9 kJ/mol)

CS(=O)COCS

| ion formed | atom | proton affinity (kJ/mol) |
| --- | --- | --- |
| CS(=[OH+])COCS | O | 904.0 |
| CS(=O)COC[SH2+] | S | 781.9 |

CSCOCBr

| ion formed | atom | proton affinity (kJ/mol) |
| --- | --- | --- |
| C[SH+]COCBr | S | 823.7 |
| CSC[OH+]CBr | O | 769.6 |

CSCOCC#N

| ion formed | atom | proton affinity (kJ/mol) |
| --- | --- | --- |
| C[SH+]COCC#N | S | 803.7 |
| CSCOCC#[NH+] | N | 779.4 |

CSCOCC(=O)O

| ion formed | atom | proton affinity (kJ/mol) |
| --- | --- | --- |
| C[SH+]COCC(=O)O | S | 857.9 |
| CSCOCC(O)=[OH+] | O | 848.9 |
| CSC[OH+]CC(=O)O | O | 814.8 |

CSCOCC(C)C

| ion formed | atom | proton affinity (kJ/mol) |
| --- | --- | --- |
| C[SH+]COCC(C)C | S | 843.0 |
| CSC[OH+]CC(C)C | O | 828.6 |

CSCOCC(F)(F)F

| ion formed | atom | proton affinity (kJ/mol) |
| --- | --- | --- |
| C[SH+]COCC(F)(F)F | S | 818.6 |
| CSC[OH+]CC(F)(F)F | O | 762.1 |